Geometry and vibrations (calculated, gas phase, Å, at the energy minimum)

CNc1nccnc1CO[C@@H]1CCCC[C@@H]2CCNC[C@H]21, C16H26N4O

47
C16H26N4O
H 1.554 -2.736 -0.493
C 0.926 -2.505 0.368
H -2.900 -2.650 3.368
C 1.987 2.985 -0.236
H -1.723 2.807 -2.412
H -2.200 -4.276 -2.345
N -1.232 -2.158 2.215
C 0.721 2.290 -0.737
N -2.775 -3.082 0.748
H 2.394 0.264 -1.953
H -1.876 -1.355 4.005
C -1.713 2.635 -1.334
C 0.374 1.052 0.121
H 0.759 1.220 1.131
H 0.870 1.975 -1.775
H -1.565 1.490 1.010
C -0.486 -2.906 0.044
C -2.996 -3.648 -0.448
O 1.018 -1.136 0.740
H 2.046 3.979 -0.688
H -0.651 3.553 0.317
H 0.370 -0.654 -1.168
H -1.384 -0.166 0.444
H 4.107 2.806 -0.032
N -0.732 -3.450 -1.132
C 3.299 2.259 -0.521
H 2.849 -1.111 -0.985
H -2.641 0.814 -1.191
C -1.147 0.869 0.204
C -2.000 -3.828 -1.382
H -4.012 -3.957 -0.654
H -2.602 3.123 -0.913
H -0.424 -1.555 2.200
C 3.355 0.793 -0.099
C -0.459 3.259 -0.719
H -0.205 4.172 -1.258
C 2.432 -0.104 -0.925
H 3.120 0.686 0.964
N -1.709 1.190 -1.099
H 1.286 -3.071 1.228
C -2.311 -1.777 3.103
C 1.013 -0.236 -0.386
C -1.524 -2.712 1.000
H 4.383 0.447 -0.219
H 3.502 2.308 -1.595
H 1.883 3.144 0.842
H -2.983 -1.046 2.648

Vibrational wavenumbers, cm⁻¹: 25, 29, 46, 69, 100, 114, 121, 149, 161, 170, 199, 213, 230, 251, 264, 299, 310, 324, 362, 386, 400, 412, 443, 472, 497, 505, 522, 547, 560, 582, 591, 635, 650, 661, 778, 782, 808, 816, 823, 851, 852, 865, 897, 911, 919, 927, 956, 972, 974, 991, 1001, 1022, 1024, 1041, 1069, 1080, 1088, 1107, 1114, 1121, 1137, 1142, 1148, 1157, 1165, 1177, 1196, 1217, 1219, 1231, 1236, 1251, 1258, 1272, 1280, 1291, 1306, 1314, 1324, 1328, 1355, 1366, 1373, 1380, 1384, 1385, 1387, 1398, 1404, 1408, 1416, 1418, 1422, 1462, 1475, 1485, 1490, 1490, 1493, 1498, 1499, 1499, 1505, 1515, 1517, 1530, 1564, 1602, 1632, 2946, 2974, 3006, 3012, 3013, 3018, 3022, 3026, 3032, 3034, 3038, 3043, 3052, 3054, 3064, 3076, 3077, 3085, 3098, 3109, 3110, 3151, 3178, 3204, 3554, 3578
Zero-point energy: 1098.5 kJ/mol
Entropy at 298.15 K (vibrations below 60 cm^-1 counted as 60): 587.4 J/(mol K)
Rotational constants (GHz): 0.496, 0.210, 0.186

CNc1nccnc1CO[C@@H]1CCCC[C@H]2CCNC[C@@H]21, C16H26N4O

47
C16H26N4O
N 1.451 -1.808 -1.225
N 1.367 -2.135 -3.519
H 0.950 0.022 4.204
C 1.660 1.685 2.164
H -1.032 0.978 2.620
C -0.496 0.432 1.832
H -1.406 3.669 -0.640
H 3.073 0.668 3.449
H -1.359 -2.183 -5.488
C -1.418 -1.556 -1.048
C 0.606 -2.245 -4.618
H 3.277 -1.694 -0.268
H -0.508 -1.367 3.025
H 3.262 -0.915 -1.868
H -1.893 -1.082 1.277
C -0.691 -1.760 -2.343
H 1.270 2.290 2.990
H -3.486 0.546 1.400
H -1.320 -2.449 -0.417
H 2.418 2.291 1.659
H -2.474 -1.403 -1.278
C -2.538 2.244 0.490
C 0.222 -0.763 2.483
C 0.523 1.386 1.184
H -2.523 2.687 1.490
C -0.049 2.714 0.690
H 1.125 -2.452 -5.544
H -1.069 2.006 -1.084
H 3.279 -2.670 -1.745
C -1.261 2.665 -0.236
H -0.315 3.320 1.564
C 2.288 0.424 2.734
C 2.897 -1.763 -1.285
H 0.626 -1.400 1.688
H 2.756 -0.152 1.928
H -3.407 2.673 -0.013
N -1.416 -1.857 -3.440
H -3.230 0.373 -0.317
C -2.765 0.737 0.601
C -0.763 -2.101 -4.591
H 0.764 3.247 0.190
H 1.004 -1.251 -0.514
O -0.859 -0.444 -0.366
N 1.316 -0.446 3.384
C -1.537 -0.132 0.857
C 0.727 -1.891 -2.381
H 0.953 0.863 0.324

Vibrational wavenumbers, cm⁻¹: 21, 33, 48, 76, 95, 109, 124, 131, 160, 169, 181, 210, 235, 252, 278, 293, 313, 321, 342, 362, 362, 406, 424, 472, 474, 498, 505, 554, 557, 582, 585, 635, 661, 704, 771, 791, 793, 808, 813, 828, 851, 865, 895, 909, 923, 935, 966, 974, 991, 994, 1013, 1017, 1033, 1044, 1071, 1078, 1081, 1098, 1109, 1122, 1139, 1142, 1151, 1157, 1164, 1180, 1190, 1216, 1221, 1231, 1245, 1254, 1272, 1282, 1297, 1300, 1307, 1319, 1331, 1353, 1364, 1368, 1371, 1375, 1384, 1388, 1394, 1400, 1405, 1409, 1418, 1420, 1434, 1461, 1477, 1479, 1485, 1488, 1490, 1494, 1497, 1500, 1501, 1507, 1510, 1518, 1561, 1604, 1631, 2968, 2974, 2991, 2996, 3001, 3009, 3016, 3021, 3026, 3027, 3033, 3036, 3050, 3061, 3065, 3072, 3075, 3080, 3086, 3086, 3108, 3146, 3179, 3205, 3499, 3583
Zero-point energy: 1097.1 kJ/mol
Entropy at 298.15 K (vibrations below 60 cm^-1 counted as 60): 591.2 J/(mol K)
Rotational constants (GHz): 0.459, 0.219, 0.178

CNc1ncnc(C(=O)OC(F)(F)F)c1OC#N, C8H5F3N4O3

23
C8H5F3N4O3
O 2.446 -0.371 2.012
F 3.023 0.984 3.689
O 0.469 0.528 2.671
C 1.346 -0.342 -1.787
C -1.944 1.270 1.268
O -1.604 0.059 0.931
F 4.194 -0.751 3.215
N -2.320 2.326 1.561
H -3.591 -0.175 -3.240
C 2.969 -0.270 3.279
C 0.777 -0.078 0.382
H -2.869 -0.027 -1.070
C -2.511 -0.250 -3.162
N 1.751 -0.241 -0.530
F 2.278 -0.979 4.155
C 1.170 0.077 1.818
N 0.097 -0.313 -2.254
H -2.184 -1.207 -3.564
H -2.049 0.542 -3.746
C -0.876 -0.160 -1.352
C -0.545 -0.026 0.015
H 2.123 -0.465 -2.529
N -2.151 -0.130 -1.763

Vibrational wavenumbers, cm⁻¹: 11, 35, 47, 68, 80, 91, 109, 116, 155, 185, 197, 222, 248, 314, 329, 377, 395, 417, 437, 472, 490, 504, 556, 574, 607, 630, 643, 672, 719, 769, 808, 829, 883, 889, 962, 1000, 1056, 1109, 1148, 1164, 1198, 1200, 1239, 1271, 1272, 1300, 1326, 1365, 1431, 1467, 1483, 1490, 1523, 1577, 1608, 1660, 1832, 2311, 3059, 3129, 3165, 3199, 3670
Zero-point energy: 377.4 kJ/mol
Entropy at 298.15 K (vibrations below 60 cm^-1 counted as 60): 549.1 J/(mol K)
Rotational constants (GHz): 0.844, 0.241, 0.200